Calculated bond dissociation enthalpy by substituent (isolated molecules, 298.15 K, ±0.5 kcal/mol):

substituent	molecule	product	bond dissociation enthalpy (kcal/mol)
methoxy	COCSCCl	[CH2]OC + [S]CCl	73.5
mercapto	SCSCCl	[CH2]S + [S]CCl	69.4
benzyl	ClCSCCc1ccccc1	[S]CCl + [CH2]Cc1ccccc1	77.0
methyl	CCSCCl	[CH2]C + [S]CCl	75.0
fluoro	FCSCCl	[CH2]F + [S]CCl	76.4
methylsulfonyl	CS(=O)(=O)CSCCl	[CH2]S(C)(=O)=O + [S]CCl	78.1
aminomethyl	NCCSCCl	[CH2]CN + [S]CCl	76.4
cyano	N#CCSCCl	[CH2]C#N + [S]CCl	66.1
dimethylamino	CN(C)CSCCl	[CH2]N(C)C + [S]CCl	69.0
acetyl	CC(=O)CSCCl	[CH2]C(C)=O + [S]CCl	69.7
chloro	ClCSCCl	[CH2]Cl + [S]CCl	72.8
methoxycarbonyl	COC(=O)CSCCl	[CH2]C(=O)OC + [S]CCl	70.4
amino	NCSCCl	[CH2]N + [S]CCl	69.7
ethyl	CCCSCCl	[CH2]CC + [S]CCl	75.5
acetamido	CC(=O)NCSCCl	[CH2]NC(C)=O + [S]CCl	69.9
bromo	ClCSCBr	[S]CCl + [CH2]Br	74.3
vinyl	C=CCSCCl	[CH2]C=C + [S]CCl	62.6
tert-butyl	CC(C)(C)CSCCl	[CH2]C(C)(C)C + [S]CCl	75.9
phenyl	ClCSCc1ccccc1	[S]CCl + [CH2]c1ccccc1	65.0
hydroxy	OCSCCl	[CH2]O + [S]CCl	73.7
H	CSCCl	[CH3] + [S]CCl	75.4
ethynyl	C#CCSCCl	C#C[CH2] + [S]CCl	63.4
carbamoyl	NC(=O)CSCCl	[CH2]C(N)=O + [S]CCl	71.5
cyclopropyl	ClCSCC1CC1	[S]CCl + [CH2]C1CC1	73.7
formyl	O=CCSCCl	[CH2]C=O + [S]CCl	68.0
trifluoromethyl	FC(F)(F)CSCCl	[CH2]C(F)(F)F + [S]CCl	75.9
acetoxy	CC(=O)OCSCCl	[CH2]OC(C)=O + [S]CCl	74.2
carboxy	O=C(O)CSCCl	[CH2]C(=O)O + [S]CCl	69.9
nitro	O=[N+]([O-])CSCCl	[CH2][N+](=O)[O-] + [S]CCl	73.2
isopropyl	CC(C)CSCCl	[CH2]C(C)C + [S]CCl	75.9
hydroxymethyl	OCCSCCl	[CH2]CO + [S]CCl	76.4
methylthio	CSCSCCl	[CH2]SC + [S]CCl	69.2

substituent	molecule	product	bond dissociation enthalpy (kcal/mol)
H	c1ccc(CC2CCNCC2)cc1	[CH]1CNCCC1Cc1ccccc1 + [H]	100.4
formyl	O=CN1CCC(Cc2ccccc2)CC1	O=CN1C[CH]C(Cc2ccccc2)CC1 + [H]	98.9
methoxycarbonyl	COC(=O)N1CCC(Cc2ccccc2)CC1	COC(=O)N1C[CH]C(Cc2ccccc2)CC1 + [H]	100.7
dimethylamino	CN(C)N1CCC(Cc2ccccc2)CC1	CN(C)N1C[CH]C(Cc2ccccc2)CC1 + [H]	100.5
cyano	N#CN1CCC(Cc2ccccc2)CC1	N#CN1C[CH]C(Cc2ccccc2)CC1 + [H]	101.0
amino	NN1CCC(Cc2ccccc2)CC1	NN1C[CH]C(Cc2ccccc2)CC1 + [H]	100.5
acetoxy	CC(=O)ON1CCC(Cc2ccccc2)CC1	CC(=O)ON1C[CH]C(Cc2ccccc2)CC1 + [H]	99.3
carbamoyl	NC(=O)N1CCC(Cc2ccccc2)CC1	NC(=O)N1C[CH]C(Cc2ccccc2)CC1 + [H]	100.9
fluoro	FN1CCC(Cc2ccccc2)CC1	FN1C[CH]C(Cc2ccccc2)CC1 + [H]	100.5
ethynyl	C#CN1CCC(Cc2ccccc2)CC1	C#CN1C[CH]C(Cc2ccccc2)CC1 + [H]	100.8
nitro	O=[N+]([O-])N1CCC(Cc2ccccc2)CC1	O=[N+]([O-])N1C[CH]C(Cc2ccccc2)CC1 + [H]	99.0
trifluoromethyl	FC(F)(F)N1CCC(Cc2ccccc2)CC1	FC(F)(F)N1C[CH]C(Cc2ccccc2)CC1 + [H]	100.9
ethyl	CCN1CCC(Cc2ccccc2)CC1	CCN1C[CH]C(Cc2ccccc2)CC1 + [H]	100.5
bromo	BrN1CCC(Cc2ccccc2)CC1	BrN1C[CH]C(Cc2ccccc2)CC1 + [H]	100.6
mercapto	SN1CCC(Cc2ccccc2)CC1	SN1C[CH]C(Cc2ccccc2)CC1 + [H]	100.6
tert-butyl	CC(C)(C)N1CCC(Cc2ccccc2)CC1	CC(C)(C)N1C[CH]C(Cc2ccccc2)CC1 + [H]	100.6
methylthio	CSN1CCC(Cc2ccccc2)CC1	CSN1C[CH]C(Cc2ccccc2)CC1 + [H]	100.7
isopropyl	CC(C)N1CCC(Cc2ccccc2)CC1	CC(C)N1C[CH]C(Cc2ccccc2)CC1 + [H]	100.8
hydroxy	ON1CCC(Cc2ccccc2)CC1	ON1C[CH]C(Cc2ccccc2)CC1 + [H]	100.5
vinyl	C=CN1CCC(Cc2ccccc2)CC1	C=CN1C[CH]C(Cc2ccccc2)CC1 + [H]	100.2
acetyl	CC(=O)N1CCC(Cc2ccccc2)CC1	CC(=O)N1C[CH]C(Cc2ccccc2)CC1 + [H]	100.8
methylsulfonyl	CS(=O)(=O)N1CCC(Cc2ccccc2)CC1	CS(=O)(=O)N1C[CH]C(Cc2ccccc2)CC1 + [H]	101.1
methyl	CN1CCC(Cc2ccccc2)CC1	CN1C[CH]C(Cc2ccccc2)CC1 + [H]	100.6
carboxy	O=C(O)N1CCC(Cc2ccccc2)CC1	O=C(O)N1C[CH]C(Cc2ccccc2)CC1 + [H]	100.8
acetamido	CC(=O)NN1CCC(Cc2ccccc2)CC1	CC(=O)NN1C[CH]C(Cc2ccccc2)CC1 + [H]	100.6
aminomethyl	NCN1CCC(Cc2ccccc2)CC1	NCN1C[CH]C(Cc2ccccc2)CC1 + [H]	100.6
chloro	ClN1CCC(Cc2ccccc2)CC1	ClN1C[CH]C(Cc2ccccc2)CC1 + [H]	100.6
methoxy	CON1CCC(Cc2ccccc2)CC1	CON1C[CH]C(Cc2ccccc2)CC1 + [H]	99.2

substituent	molecule	product	bond dissociation enthalpy (kcal/mol)
cyano	CC(=O)Nc1ccc(C#N)cc1	CC(=O)Nc1c[c]c(C#N)cc1 + [H]	114.4
4-methylphenyl	CC(=O)Nc1ccc(-c2ccc(C)cc2)cc1	CC(=O)Nc1c[c]c(-c2ccc(C)cc2)cc1 + [H]	112.4
methoxy	COc1ccc(NC(C)=O)cc1	COc1[c]cc(NC(C)=O)cc1 + [H]	112.5
isopropenyl	C=C(C)c1ccc(NC(C)=O)cc1	C=C(C)c1[c]cc(NC(C)=O)cc1 + [H]	111.8
tert-butyl	CC(=O)Nc1ccc(C(C)(C)C)cc1	CC(=O)Nc1c[c]c(C(C)(C)C)cc1 + [H]	111.4
ethyl	CCc1ccc(NC(C)=O)cc1	CCc1[c]cc(NC(C)=O)cc1 + [H]	112.4
carboxy	CC(=O)Nc1ccc(C(=O)O)cc1	CC(=O)Nc1c[c]c(C(=O)O)cc1 + [H]	113.7
azido	CC(=O)Nc1ccc(N=[N+]=[N-])cc1	CC(=O)Nc1c[c]c(N=[N+]=[N-])cc1 + [H]	115.1
hydroxymethyl	CC(=O)Nc1ccc(CO)cc1	CC(=O)Nc1c[c]c(CO)cc1 + [H]	112.7
benzyl	CC(=O)Nc1ccc(Cc2ccccc2)cc1	CC(=O)Nc1c[c]c(Cc2ccccc2)cc1 + [H]	112.5
fluoro	CC(=O)Nc1ccc(F)cc1	CC(=O)Nc1c[c]c(F)cc1 + [H]	115.0